## Geometry, computed (gas phase, Å, at the energy minimum)

22
C6H9N5O2
H 1.2984 0.9227 2.5941
N -0.3598 1.7253 0.7721
H 4.3026 0.8767 -0.7174
N 2.4280 0.5894 0.8947
H -4.4956 -0.1756 -0.7847
N -2.2299 1.0373 -0.3804
O 2.3133 -1.4489 -0.1208
C 2.7710 -0.3228 -0.0810
H -0.4733 -1.6406 0.6492
C -0.7555 -0.6076 0.5167
O -2.6832 -1.1908 -0.6733
C -1.9014 -0.2320 -0.1839
H -4.3166 -1.6823 -1.7296
H 2.4963 1.5608 0.6362
N -1.4434 2.0005 0.1015
H 1.3985 -0.7678 2.0625
H 4.0711 -0.5634 -1.5820
C -3.8340 -0.7650 -1.4135
N 3.6663 0.1567 -1.0104
C 1.2885 0.2607 1.7315
H -3.5342 -0.1696 -2.2716
C -0.0072 0.4363 0.9901

Structure: COc1cc(CNC(N)=O)nnn1

38
C13H19N5O
C -2.5940 0.3178 1.8626
O -2.3035 -0.0205 0.5184
H 0.1489 -1.8500 -3.3297
H -2.8932 1.1870 -1.4240
C 2.7239 1.4326 2.2445
H 2.1771 -1.8163 2.5190
C -0.0407 -0.4766 1.2030
N 2.3129 1.9129 1.0390
H -3.0148 0.9656 -3.1719
H 1.7234 -1.9752 -2.8339
H -3.5428 -1.3362 -1.0762
H -3.7056 -1.4604 -2.8306
C 1.2460 -0.8764 0.8429
H 2.7678 3.8040 0.1097
H -2.4299 -0.5314 2.5272
C 1.5179 -1.2045 -0.4708
H -1.5147 1.5659 -2.4621
C -3.0056 -1.5434 -1.9986
N 2.3121 0.2209 2.7725
C -1.0299 -0.4027 0.2288
H 3.3021 -1.0618 1.3888
C -0.7771 -0.7109 -1.1232
C 0.5151 -1.1397 -1.4506
H -2.6441 -2.5713 -1.9588
C 2.8865 3.1529 0.9567
H -1.9901 1.1623 2.1973
C -2.3487 0.8802 -2.3129
H 2.5182 -1.5079 -0.7568
N 0.8751 -1.4374 -2.7702
H 2.8084 0.0646 3.6370
C 2.3340 -0.9421 1.8867
N 3.4944 2.2967 2.8508
H -3.6433 0.5932 1.8774
H -0.2337 -0.2073 2.2292
N 3.5878 3.4081 2.0214
C -1.8482 -0.5609 -2.1861
H -1.3855 -0.7915 -3.1458
H 1.6936 1.4597 0.3892

Structure: COc1cc(CNc2nnc[nH]2)cc(N)c1C(C)C

44
C17H22N2O3
H 5.1162 0.6338 -1.0724
H -0.3743 -2.9973 2.2665
H 0.1772 2.2086 -1.6275
H -4.9486 -1.4529 -1.8119
H -2.0699 -0.4785 -2.4432
H 2.0174 0.9712 4.4648
C 2.4826 1.0996 3.4930
C 0.9934 2.0020 -0.9470
C 3.3473 1.7188 -0.5385
H 3.8961 1.2938 1.4789
H -1.3712 -2.0930 -2.6772
O -2.2700 1.1740 -0.8347
C -0.7379 1.8088 0.8612
H 3.0738 0.2153 3.2501
C 0.6965 1.7691 0.3900
C -2.2940 -1.5409 -2.4941
C -3.2768 -3.5200 -1.3551
C -0.6782 -1.0355 1.5595
C 3.0705 1.4828 0.8096
O 5.6821 2.3157 -0.1450
C 2.3042 1.9817 -1.4148
N -0.8040 -2.3653 1.6178
H -2.9647 -1.7112 -3.3377
C 4.7731 1.6668 -1.0218
H -4.7650 -1.6406 -0.0654
C -1.4590 -0.6099 0.4962
H -4.1081 -0.2081 -0.8817
N -1.6177 -2.8641 0.6627
O 1.4198 1.2765 2.5735
C 1.7589 1.5065 1.2688
C -1.5760 0.7949 0.0923
H -2.3723 -4.1026 -1.5204
H -0.7899 1.6319 1.9321
C -4.2762 -1.2779 -0.9706
H 5.3978 3.2277 -0.0529
H -3.7692 -3.9122 -0.4669
H 2.5099 2.1751 -2.4592
C -2.0308 -1.8162 -0.0371
H -3.9403 -3.6549 -2.2100
C -2.9635 -2.0316 -1.2064
H -1.1704 2.7849 0.6483
H -0.0532 -0.4857 2.2436
H 4.8310 2.0847 -2.0301
H 3.1336 1.9743 3.5123

Structure: COc1cc(CO)ccc1CC(=O)c1c[nH]nc1C(C)(C)C

30
C10H11N5O4
H 0.5926 -3.8240 -0.2181
O 1.2849 4.1153 0.3594
H -4.3134 1.3078 1.0690
H -0.4606 -0.9064 1.9498
H 3.4870 -1.8359 -3.2366
C -3.5323 0.9240 0.4034
C 0.7422 1.8135 0.2613
C 3.9030 -2.5119 -2.4926
O -1.7294 -0.6354 0.3488
C 0.9213 -2.8099 -0.3509
H -2.3821 2.5003 0.4125
H -4.0143 0.3404 -0.3792
H -3.2449 -0.7101 1.7579
N -0.5132 4.9206 1.2276
H 4.4696 -3.3038 -2.9679
N 2.1821 -1.0483 -1.0926
C -2.6338 0.0218 1.2151
C 0.4138 3.1392 0.5779
O 2.8533 -3.1678 -1.7773
O -2.8435 1.9663 -0.2443
C 2.0380 -2.3545 -1.1113
H -2.0746 0.6133 1.9520
C 0.9508 0.6618 -0.0318
C -0.7998 -1.4283 1.0459
N 1.1371 -0.6278 -0.2978
N -0.7028 3.5662 1.1066
N 0.6050 5.2828 0.8121
H 4.5309 -1.9466 -1.8073
C 0.3647 -1.6768 0.1565
H -1.2316 -2.3859 1.3520

Structure: COc1cc(COCCO)n(C#Cc2nnno2)n1

40
C17H16N4O2S
C -1.1730 -0.6414 2.5815
N -1.1702 1.5209 -0.5253
H 5.1679 -0.9689 -3.2378
C 2.6419 -0.4987 -2.5500
H -1.6353 -2.2714 5.5052
N -0.3926 -0.5724 1.4152
C 4.7023 -0.0528 -3.5935
C -0.9599 -1.5628 3.6085
C -1.8051 -1.5538 4.7147
H 0.7765 -0.6081 -3.6058
C 2.6268 -0.8820 -0.3200
C 0.5433 -0.9603 -1.4934
C 1.2495 -1.0491 -0.2797
C -1.0356 2.8824 -0.3327
H -1.3469 4.5991 -1.7242
H 4.9529 0.7557 -2.9113
O 3.2881 -0.2113 -3.6936
H 5.0341 0.1786 -4.5997
H -2.3877 0.9817 1.8772
H -1.4025 -1.3188 -0.6144
C -2.2255 0.2754 2.6813
C -1.5326 1.3779 -1.7806
H -3.8649 0.9859 3.8522
H -1.0812 -2.2178 -2.0889
C -2.8509 -0.6458 4.8176
H -1.8652 2.7169 -3.3716
O 1.1623 -2.2171 1.7765
S -1.8766 -0.1095 -2.6237
H -0.1476 -2.2651 3.5353
H -0.7354 3.2842 0.6184
C -3.0556 0.2719 3.7915
H -3.4981 -0.6515 5.6826
N -1.6413 2.5786 -2.4031
N 3.3264 -0.5978 -1.4236
H 3.1927 -0.9790 0.5972
C 1.2603 -0.6846 -2.6428
H -0.6431 0.1714 0.7617
C -0.9327 -1.2589 -1.5900
C 0.6648 -1.3554 1.0695
C -1.3307 3.5538 -1.4803

Structure: COc1cc(CSc2ncc[nH]2)c(C(=O)Nc2ccccc2)cn1

30
C12H11N3O4
N -1.5023 3.5821 -2.0936
C 1.8045 1.6812 2.5973
H 0.3641 4.0278 -0.2508
O -0.9840 4.6878 -2.1177
H -2.3769 1.1021 -1.7543
C 0.3802 2.1247 0.7662
C -0.7098 -1.9779 -0.3099
C -1.7354 -0.9313 -0.0145
O 2.8113 -4.7146 -0.0779
C -1.1658 0.4672 -0.0813
C -1.0391 2.6293 -1.0734
H 2.5579 2.2231 3.1579
H -2.1402 -1.1123 0.9823
H 2.2479 0.7899 2.1515
N 0.5456 -3.4983 -1.2565
H 0.1720 0.1245 1.5486
O -2.3795 3.2077 -2.8589
H -1.1148 -2.7406 -2.3778
H 0.9919 1.3882 3.2634
O 1.3462 2.5776 1.5996
C 2.1818 -3.8835 0.5431
H 2.4507 -3.5761 1.5628
H -2.5578 -1.0191 -0.7235
H 0.9601 -4.1696 -1.8798
C 1.0090 -3.2188 -0.0138
C -1.6102 1.3621 -1.0415
C -0.1700 0.8488 0.8250
C -0.0566 3.0367 -0.1977
N 0.2711 -2.3027 0.5877
C -0.5516 -2.7157 -1.4627

Structure: COc1cc(Cc2c[nH]c(C=O)n2)cc([N+](=O)[O-])c1